Computed conformers of CC(=O)Nc1ncnnc1[C@H](O)[C@H]1CCCCN1 (isolated molecules, atoms numbered as in the SMILES, hydrogens last, from a machine-learned potential, ±0.4 kJ/mol)

conformer	shape	relative energy (kJ/mol)
1	C1-C2-N4-C5 -175°; C2-N4-C5-N6 15°; N9-C10-C11-O12 -111°; C10-C11-O12-H25 59°; C10-C11-C13-C14 -40°; C11 on C13 equatorial; hydrogen bond N4-H···N18 1.81 Å	0.0
2	C1-C2-N4-C5 -170°; C2-N4-C5-N6 26°; N9-C10-C11-O12 122°; C10-C11-O12-H25 -89°; C10-C11-C13-C14 -64°; C11 on C13 equatorial; hydrogen bond N4-H···O12 2.00 Å; hydrogen bond O12-H···N18 2.17 Å; hydrogen bond N18-H···N9 2.29 Å	0.9
3	C1-C2-N4-C5 -1°; C2-N4-C5-N6 0°; N9-C10-C11-O12 17°; C10-C11-O12-H25 -17°; C10-C11-C13-C14 63°; C11 on C13 equatorial; hydrogen bond O12-H···N9 2.00 Å	1.6
4	C1-C2-N4-C5 176°; C2-N4-C5-N6 -13°; N9-C10-C11-O12 6°; C10-C11-O12-H25 -5°; C10-C11-C13-C14 140°; C11 on C13 equatorial; hydrogen bond N4-H···N18 1.82 Å; hydrogen bond O12-H···N9 1.89 Å	1.9
5	C1-C2-N4-C5 -6°; C2-N4-C5-N6 -11°; N9-C10-C11-O12 -132°; C10-C11-O12-H25 173°; C10-C11-C13-C14 -170°; C11 on C13 equatorial; hydrogen bond N4-H···O12 2.01 Å	5.5